# Geometry and vibrations (computed, isolated molecules, Å, at the energy minimum)

## FC(F)(F)Oc1ccsc1/C=C/[C@H]1CCNN1, C10H11F3N2OS

28
FC(F)(F)Oc1ccsc1/C=C/[C@H]1CCNN1 C10H11F3N2OS
F -0.917 4.094 -1.664
C 0.071 3.239 -1.841
F 0.630 2.984 -0.658
F 1.003 3.818 -2.598
O -0.443 2.131 -2.414
C 0.463 1.105 -2.665
C 1.296 1.073 -3.812
C 2.032 -0.073 -3.844
S 1.703 -1.092 -2.504
C 0.555 0.010 -1.846
C -0.187 -0.221 -0.620
C -0.013 -1.271 0.192
C -0.772 -1.491 1.458
C 0.104 -1.836 2.667
C -0.794 -1.436 3.845
N -1.834 -0.538 3.277
N -1.537 -0.321 1.890
H 1.335 1.856 -4.551
H 2.748 -0.379 -4.587
H -0.935 0.525 -0.386
H 0.724 -2.029 -0.055
H -1.492 -2.303 1.307
H 1.007 -1.225 2.642
H 0.400 -2.883 2.696
H -0.232 -0.908 4.613
H -1.265 -2.303 4.308
H -2.726 -1.014 3.289
H -0.923 0.488 1.862

Frequencies (harmonic, cm-1): 19, 27, 41, 55, 77, 84, 102, 113, 167, 215, 220, 254, 337, 353, 377, 432, 486, 494, 529, 543, 595, 627, 635, 672, 694, 714, 723, 745, 772, 818, 843, 849, 852, 891, 899, 901, 924, 968, 992, 1026, 1041, 1062, 1095, 1106, 1115, 1163, 1213, 1226, 1235, 1251, 1254, 1276, 1292, 1306, 1313, 1331, 1341, 1351, 1366, 1428, 1440, 1484, 1498, 1523, 1529, 1587, 1700, 2996, 3052, 3059, 3097, 3118, 3137, 3183, 3239, 3261, 3465, 3535
Zero-point energy: 5.687 eV
Entropy at 298.15 K (vibrations below 60 cm^-1 counted as 60): 539.4 J/(mol K)
Rotational constants (GHz): 0.590, 0.245, 0.184

## FC(F)(F)Oc1ccsc1/C=C\[C@H]1CCNN1, C10H11F3N2OS

28
FC(F)(F)Oc1ccsc1/C=C\[C@H]1CCNN1 C10H11F3N2OS
F -0.939 1.349 -3.003
C -0.049 0.380 -2.902
F 1.169 0.909 -2.909
F -0.148 -0.398 -3.982
O -0.315 -0.294 -1.760
C 0.554 -1.340 -1.460
C 0.429 -2.627 -2.043
C 1.382 -3.476 -1.564
S 2.399 -2.711 -0.419
C 1.566 -1.210 -0.546
C 2.008 -0.035 0.207
C 1.216 0.783 0.911
C -0.252 0.635 1.133
C -0.647 0.678 2.611
C -2.046 1.278 2.529
N -1.938 2.293 1.482
N -0.978 1.789 0.530
H -0.320 -2.886 -2.773
H 1.535 -4.511 -1.818
H 3.070 0.177 0.169
H 1.669 1.651 1.379
H -0.601 -0.303 0.699
H 0.015 1.349 3.161
H -0.606 -0.306 3.073
H -2.391 1.730 3.457
H -2.770 0.523 2.219
H -1.508 3.117 1.886
H -1.505 1.458 -0.266

Frequencies (harmonic, cm-1): 28, 31, 50, 64, 76, 93, 101, 133, 182, 246, 292, 320, 329, 356, 374, 463, 473, 513, 535, 556, 583, 614, 634, 642, 684, 699, 715, 755, 761, 800, 848, 855, 891, 893, 899, 918, 928, 956, 989, 1000, 1027, 1062, 1094, 1096, 1111, 1142, 1175, 1217, 1223, 1238, 1250, 1264, 1280, 1302, 1308, 1342, 1349, 1363, 1420, 1430, 1442, 1490, 1492, 1506, 1510, 1593, 1692, 3043, 3047, 3066, 3113, 3121, 3149, 3171, 3237, 3260, 3491, 3542
Zero-point energy: 5.700 eV
Entropy at 298.15 K (vibrations below 60 cm^-1 counted as 60): 529.4 J/(mol K)
Rotational constants (GHz): 0.537, 0.341, 0.243

## FC(F)(F)Oc1cn[nH]c1Sc1ncsn1, C6H3F3N4OS2

19
FC(F)(F)Oc1cn[nH]c1Sc1ncsn1 C6H3F3N4OS2
F -0.027 -0.258 -4.488
C -0.166 -0.867 -3.328
F -1.387 -0.620 -2.859
F -0.074 -2.181 -3.521
O 0.800 -0.401 -2.504
C 0.801 -0.943 -1.232
C 1.355 -2.154 -0.797
N 1.219 -2.280 0.518
N 0.574 -1.169 0.913
C 0.308 -0.320 -0.102
S -0.531 1.209 -0.077
C -0.603 1.613 1.619
N -1.131 2.849 1.881
C -1.140 3.009 3.176
S -0.515 1.666 4.016
N -0.227 0.841 2.614
H 1.837 -2.919 -1.379
H 0.407 -0.973 1.887
H -1.502 3.901 3.664

Frequencies (harmonic, cm-1): 10, 23, 50, 57, 102, 130, 154, 206, 219, 280, 338, 362, 399, 468, 494, 508, 540, 560, 601, 637, 650, 674, 699, 708, 732, 796, 830, 861, 871, 880, 916, 940, 953, 1105, 1131, 1208, 1221, 1236, 1259, 1293, 1310, 1313, 1379, 1402, 1431, 1486, 1506, 1603, 3236, 3271, 3610
Zero-point energy: 2.892 eV
Entropy at 298.15 K (vibrations below 60 cm^-1 counted as 60): 497.3 J/(mol K)
Rotational constants (GHz): 1.069, 0.219, 0.189

## FC(F)(F)Oc1cnc(S)c(C[C@H]2CCc3ccccc3C2)c1, C17H16F3NOS

39
FC(F)(F)Oc1cnc(S)c(C[C@H]2CCc3ccccc3C2)c1 C17H16F3NOS
F -2.660 -5.514 2.195
C -2.566 -4.225 1.937
F -3.225 -3.552 2.879
F -1.283 -3.865 2.027
O -3.072 -4.013 0.704
C -3.032 -2.690 0.258
C -4.125 -1.869 0.453
N -4.155 -0.616 -0.004
C -3.090 -0.161 -0.661
S -3.168 1.499 -1.256
C -1.934 -0.921 -0.914
C -0.749 -0.345 -1.632
C 0.154 0.502 -0.726
C 0.837 -0.326 0.354
C 1.587 0.584 1.316
C 2.473 1.578 0.606
C 3.492 2.222 1.312
C 4.315 3.155 0.701
C 4.124 3.462 -0.644
C 3.114 2.829 -1.352
C 2.281 1.887 -0.743
C 1.215 1.203 -1.566
C -1.930 -2.224 -0.439
H -4.996 -2.227 0.984
H -4.406 1.689 -0.788
H -1.091 0.267 -2.471
H -0.156 -1.160 -2.055
H -0.462 1.263 -0.235
H 0.109 -0.923 0.906
H 1.535 -1.023 -0.123
H 2.188 -0.005 2.010
H 0.859 1.130 1.924
H 3.638 1.980 2.358
H 5.099 3.641 1.266
H 4.758 4.187 -1.134
H 2.961 3.066 -2.398
H 1.693 0.458 -2.213
H 0.746 1.931 -2.231
H -1.080 -2.872 -0.606

Frequencies (harmonic, cm-1): 19, 24, 24, 43, 61, 70, 84, 127, 137, 169, 203, 218, 261, 262, 285, 295, 310, 348, 359, 390, 413, 435, 447, 467, 470, 489, 499, 514, 563, 570, 587, 622, 634, 645, 682, 716, 722, 746, 752, 758, 787, 822, 846, 872, 889, 900, 915, 932, 935, 942, 945, 970, 998, 1016, 1032, 1059, 1074, 1084, 1118, 1133, 1142, 1163, 1173, 1180, 1187, 1210, 1213, 1220, 1244, 1255, 1260, 1266, 1276, 1291, 1301, 1310, 1320, 1329, 1347, 1362, 1382, 1393, 1410, 1434, 1468, 1477, 1484, 1489, 1495, 1501, 1532, 1610, 1628, 1641, 1654, 2717, 2997, 3006, 3018, 3021, 3026, 3058, 3071, 3073, 3078, 3164, 3167, 3189, 3196, 3198, 3204
Zero-point energy: 8.153 eV
Entropy at 298.15 K (vibrations below 60 cm^-1 counted as 60): 610.6 J/(mol K)
Rotational constants (GHz): 0.397, 0.116, 0.096

## FC(F)(F)Oc1cnc(S)cc1CCCc1nnsn1, C10H9F3N4OS2

29
FC(F)(F)Oc1cnc(S)cc1CCCc1nnsn1 C10H9F3N4OS2
F 0.527 2.844 3.454
C 0.560 1.521 3.310
F 0.288 0.964 4.474
F 1.807 1.198 2.963
O -0.351 1.072 2.420
C -0.186 1.500 1.097
C -0.618 2.759 0.724
N -0.539 3.205 -0.532
C -0.027 2.377 -1.440
S 0.086 2.945 -3.103
C 0.412 1.082 -1.149
C 0.337 0.614 0.156
C 0.743 -0.783 0.525
C -0.465 -1.714 0.676
C -1.215 -1.968 -0.636
C -0.380 -2.726 -1.613
N 0.368 -2.071 -2.559
N 1.055 -2.895 -3.286
S 0.752 -4.435 -2.774
N -0.279 -4.044 -1.594
H -1.041 3.430 1.459
H -0.423 4.148 -2.820
H 0.793 0.440 -1.932
H 1.421 -1.165 -0.238
H 1.290 -0.766 1.467
H -1.159 -1.287 1.400
H -0.129 -2.671 1.078
H -1.512 -1.026 -1.095
H -2.113 -2.548 -0.433

Frequencies (harmonic, cm-1): 21, 27, 34, 41, 59, 60, 79, 91, 152, 181, 192, 227, 259, 291, 307, 318, 365, 384, 412, 432, 457, 464, 495, 556, 559, 572, 596, 635, 643, 668, 690, 719, 754, 760, 799, 829, 841, 866, 875, 897, 915, 924, 938, 951, 985, 1021, 1039, 1093, 1122, 1146, 1171, 1210, 1216, 1233, 1258, 1265, 1280, 1294, 1304, 1312, 1326, 1362, 1380, 1388, 1398, 1480, 1492, 1500, 1508, 1512, 1602, 1641, 2718, 3050, 3064, 3071, 3102, 3119, 3127, 3190, 3199
Zero-point energy: 5.301 eV
Entropy at 298.15 K (vibrations below 60 cm^-1 counted as 60): 586.7 J/(mol K)
Rotational constants (GHz): 0.374, 0.166, 0.123

## FC(F)(F)Oc1cnc2nn[nH]c2c1C#Cc1cn[nH]c1, C11H5F3N6O

26
FC(F)(F)Oc1cnc2nn[nH]c2c1C#Cc1cn[nH]c1 C11H5F3N6O
F -1.417 0.728 -3.802
C -1.540 -0.032 -2.716
F -2.542 -0.869 -2.898
F -0.414 -0.730 -2.596
O -1.816 0.696 -1.609
C -0.835 1.594 -1.204
C -0.826 2.884 -1.774
N 0.010 3.846 -1.424
C 0.871 3.501 -0.458
N 1.846 4.302 0.095
N 2.463 3.617 0.994
N 1.921 2.372 1.060
C 0.920 2.252 0.164
C 0.040 1.220 -0.194
C 0.052 -0.055 0.421
C 0.083 -1.142 0.954
C 0.105 -2.424 1.547
C 0.737 -2.833 2.747
N 0.546 -4.120 2.986
N -0.203 -4.544 1.951
C -0.495 -3.575 1.066
H -1.552 3.107 -2.544
H 2.295 1.700 1.705
H 1.313 -2.236 3.432
H -0.478 -5.508 1.914
H -1.084 -3.750 0.184

Frequencies (harmonic, cm-1): 15, 24, 30, 46, 63, 72, 122, 134, 179, 207, 254, 301, 304, 350, 367, 394, 464, 470, 492, 513, 518, 563, 572, 585, 594, 631, 637, 649, 673, 687, 706, 721, 741, 804, 821, 828, 879, 901, 943, 945, 981, 1002, 1015, 1039, 1061, 1130, 1168, 1216, 1218, 1248, 1252, 1280, 1305, 1314, 1335, 1337, 1369, 1396, 1408, 1417, 1445, 1506, 1544, 1596, 1623, 1663, 2287, 3195, 3263, 3277, 3670, 3679
Zero-point energy: 4.491 eV
Entropy at 298.15 K (vibrations below 60 cm^-1 counted as 60): 552.5 J/(mol K)
Rotational constants (GHz): 0.379, 0.214, 0.142